Computed enthalpies of isomers (isolated molecules, 298.15 K, machine-learned potential, ±0.012 eV):

C16H24N2O4S

isomer,relative enthalpy (eV)
C#C[C@H]1[C@H](C(C)=O)[C@H](C)N[C@]2(O)[C@H]([C@@H](O)[C@@H]3OCCS3)NC[C@H]12,0.000
C#C[C@H]1[C@@H](C(C)=O)[C@H](C)N[C@@]2(O)[C@H]1CN[C@H]2[C@H](O)[C@@H]1OCCS1,0.064
C#C[C@H]1[C@H](C(C)=O)[C@@H](C)N[C@@]2(O)[C@H]1CN[C@@H]2[C@H](O)[C@H]1OCCS1,0.165
C#C[C@H]1[C@H](C(C)=O)[C@@H](C)N[C@@]2(O)[C@H]1CN[C@H]2[C@H](O)[C@@H]1OCCS1,0.223

C10H17PS

isomer,relative enthalpy (eV)
C=C[C@H](S/C=C/C(=C)C)P(C)C,0.000
C=C[C@H](S/C=C\C(=C)C)P(C)C,0.075